**Computed reaction enthalpies from bond strengths (isolated molecules, 298.15 K, bond dissociation enthalpies in kJ/mol, ±3 kJ/mol)**

CCC(Cc1ccncc1)OC(C)=O + ClCl (chlorine) → CC(=O)OC(Cc1ccncc1)C(C)Cl + Cl (hydrogen chloride); broken C-H in CCC(Cc1ccncc1)OC(C)=O 418.5, Cl-Cl in ClCl (chlorine) 242.0; formed C-Cl in CC(=O)OC(Cc1ccncc1)C(C)Cl 354.4, H-Cl in Cl (hydrogen chloride) 431.1; ΔH 660.5 - 785.5 = -125.0 kJ/mol